Enthalpies of isomers, calculated (gas phase, 298.15 K)

**C7H7N (±0.18 kcal/mol)**

isomer: relative enthalpy (kcal/mol)
C#C/C=C\C=N\C=C: 0.1
C#C/C=C/C=N\C=C: 4.1
C#C/C=C/C=N/C=C: 0.0
C#C/C=C\C=N/C=C: 4.7

**C11H22NO2P (±0.7 kcal/mol)**

CCO[C@@]1(P(C)C)C[C@@H](C)C[C@H]1/C=N/O: 54.9
CC(C)N1CC[C@@H](P(C)C)[C@H](C(=O)O)C1: 0.0

**C4H8ClNO (±0.17 kcal/mol)**

CN(/C=C\O)CCl: 0.0
CN(/C=C/O)CCl: 3.1

**C14H19N3OS2 (±0.9 kcal/mol)**

C#Cn1ccnc1CS[C@@H]1COCC[C@H]2NCSC[C@H]21: 78.8
NC[C@@H]1Cc2ccc(C(=O)C[C@]3(N)C[C@@H](S)S3)nc2C1: 15.0
c1cc(SCc2[nH]ncc2OC2CCCCCC2)ns1: 35.8
O=C(N[C@@]12CS[C@@H]3CCC[C@H]3[C@@H]1CCS2)n1cccn1: 0.0

**C6H7FO4 (±0.5 kcal/mol)**

CC(=O)O[C@@H]1COC(=O)[C@H]1F: 9.4
COC(=O)[C@@H]1C(=O)OC[C@H]1F: 8.6
O=C(O)C[C@@H]1COC(=O)[C@@H]1F: 0.0

**C6H9NO2 (±0.19 kcal/mol)**

N#C[C@@H]1CO[C@@H](CO)C1: 0.0
N#C[C@@H]1CO[C@H](CO)C1: 0.7

**C13H15N3O4 (±0.9 kcal/mol)**

O=C(OCCC(=O)N1CC[C@@H]2OC[C@@H]21)c1cncnc1: 0.0
CN(c1cnoc1)[C@@H]1CC[C@@H](C=O)[C@H](C(=O)O)[C@@H]1C#N: 23.7

**C6H11ClOS (±0.19 kcal/mol)**

C=C(C)C[C@@H](Cl)[S@](C)=O: 0.0
C=C(C)C[C@@H](Cl)[S@@](C)=O: 0.6